Vibrations (calculated, gas phase, harmonic)

**Brc1ccc2c(-c3ccccc3)c[nH]c2c1, C14H10BrN**

Harmonic vibrations (cm^-1): 42, 60, 72, 122, 186, 210, 221, 270, 314, 348, 362, 413, 417, 429, 484, 527, 604, 605, 622, 643, 654, 711, 729, 758, 773, 796, 815, 825, 859, 861, 911, 932, 966, 978, 990, 1005, 1018, 1051, 1077, 1098, 1113, 1135, 1171, 1174, 1199, 1248, 1283, 1298, 1324, 1347, 1361, 1369, 1426, 1481, 1487, 1514, 1526, 1594, 1610, 1628, 1654, 1664, 3176, 3181, 3190, 3196, 3198, 3205, 3208, 3216, 3257, 3691
Zero-point energy: 526 kJ/mol
Entropy at 298.15 K (vibrations below 60 cm^-1 counted as 60): 474.3 J/(mol K)
Rotational constants (GHz): 1.282, 0.162, 0.146

**C#Cc1c[nH]c2cc(C(=O)O)ccc12, C11H7NO2**

Harmonic vibrations (cm^-1): 58, 71, 98, 151, 186, 236, 282, 318, 364, 409, 429, 478, 497, 530, 551, 562, 592, 614, 629, 634, 669, 671, 760, 771, 786, 807, 833, 849, 913, 941, 981, 1072, 1095, 1124, 1160, 1192, 1256, 1262, 1313, 1351, 1380, 1395, 1436, 1488, 1544, 1575, 1616, 1673, 1789, 2171, 3198, 3205, 3225, 3268, 3464, 3689, 3781
Zero-point energy: 403 kJ/mol
Entropy at 298.15 K (vibrations below 60 cm^-1 counted as 60): 440.3 J/(mol K)
Rotational constants (GHz): 1.854, 0.391, 0.323

**C#Cc1c[nH]c2cc(C(=O)OC)ccc12, C12H9NO2**

Harmonic vibrations (cm^-1): 48, 61, 91, 126, 152, 161, 181, 238, 290, 298, 314, 372, 408, 431, 481, 494, 531, 547, 590, 600, 618, 632, 670, 726, 758, 785, 790, 829, 831, 849, 914, 928, 980, 1026, 1072, 1109, 1131, 1158, 1186, 1220, 1244, 1261, 1300, 1330, 1350, 1385, 1434, 1478, 1488, 1496, 1508, 1542, 1575, 1615, 1673, 1769, 2169, 3065, 3147, 3179, 3197, 3204, 3225, 3267, 3463, 3689
Zero-point energy: 477 kJ/mol
Entropy at 298.15 K (vibrations below 60 cm^-1 counted as 60): 472.8 J/(mol K)
Rotational constants (GHz): 1.732, 0.304, 0.259